Bond strengths, computed (gas phase, 298.15 K, some bonds left out, ±2 kJ/mol):

CC(C)c1ccc(C=O)s1:

bond: radicals formed | bond dissociation enthalpy (kJ/mol)
- C-H: CC(C)c1c[c]c(C=O)s1 + hydrogen atom, [H] | 484.3
- C-H: CC(C)c1[c]cc(C=O)s1 + hydrogen atom, [H] | 483.6
- C-C: isopropyl radical, C[CH]C + O=Cc1cc[c]s1 | 446.1
- C-C: CC(C)c1cc[c]s1 + formyl radical, [CH]=O | 439.3
- C-H: [CH2]C(C)c1ccc(C=O)s1 + hydrogen atom, [H] | 427.1
- C-H: CC(C)c1ccc([C]=O)s1 + hydrogen atom, [H] | 377.0
- C-H: C[C](C)c1ccc(C=O)s1 + hydrogen atom, [H] | 344.2
- C-C: methyl radical, [CH3] + C[CH]c1ccc(C=O)s1 | 302.2

FC(F)(F)c1cccc2ccc(Br)cc12:

- C-F: fluorine atom, [F] + F[C](F)c1cccc2ccc(Br)cc12 | 493.7
- C-H: FC(F)(F)c1cccc2c[c]c(Br)cc12 + hydrogen atom, [H] | 478.7
- C-H: FC(F)(F)c1cccc2ccc(Br)[c]c12 + hydrogen atom, [H] | 478.2
- C-H: FC(F)(F)c1[c]ccc2ccc(Br)cc12 + hydrogen atom, [H] | 477.1
- C-H: FC(F)(F)c1c[c]cc2ccc(Br)cc12 + hydrogen atom, [H] | 475.8
- C-H: FC(F)(F)c1cc[c]c2ccc(Br)cc12 + hydrogen atom, [H] | 474.9
- C-H: FC(F)(F)c1cccc2[c]cc(Br)cc12 + hydrogen atom, [H] | 474.7
- C-C: F[C](F)F + Brc1ccc2ccc[c]c2c1 | 458.3
- C-Br: FC(F)(F)c1cccc2cc[c]cc12 + bromine atom, [Br] | 342.9

FCCCCCl:

- C-F: fluorine atom, [F] + [CH2]CCCCl | 474.1
- C-H: FC[CH]CCCl + hydrogen atom, [H] | 420.8
- C-H: F[CH]CCCCl + hydrogen atom, [H] | 416.1
- C-H: FCC[CH]CCl + hydrogen atom, [H] | 413.1
- C-H: FCCC[CH]Cl + hydrogen atom, [H] | 407.9
- C-C: [CH2]F + [CH2]CCCl | 387.1
- C-C: [CH2]CF + [CH2]CCl | 378.3
- C-C: [CH2]CCF + [CH2]Cl | 372.7
- C-Cl: [CH2]CCCF + chlorine atom, [Cl] | 357.0

CN(C)C(CS(C)(=O)=O)N=O:

- C-H: [CH2]S(=O)(=O)CC(N=O)N(C)C + hydrogen atom, [H] | 437.1
- C-H: [CH2]N(C)C(CS(C)(=O)=O)N=O + hydrogen atom, [H] | 382.1
- C-S: CN(C)C(C[S](=O)=O)N=O + methyl radical, [CH3] | 300.1
- C-H: CN(C)[C](CS(C)(=O)=O)N=O + hydrogen atom, [H] | 273.1
- C-C: CN(C)[CH]N=O + [CH2]S(C)(=O)=O | 241.8
- C-N: C[N]C + CS(=O)(=O)C[CH]N=O | 214.5
- C-N: CN(C)[CH]CS(C)(=O)=O + [N]=O | 122.0

methyl acetate, COC(C)=O:

- C-O: methoxy radical, C[O] + acetyl radical, C[C]=O | 419.0
- C-H: [CH2]OC(C)=O + hydrogen atom, [H] | 415.7
- C-H: [CH2]C(=O)OC + hydrogen atom, [H] | 412.1
- C-C: CO[C]=O + methyl radical, [CH3] | 395.3
- C-O: methyl radical, [CH3] + CC([O])=O | 364.8

COC(=O)c1nc2ccc(S(C)(=O)=O)cc2[nH]1:

- C-H: COC(=O)c1nc2ccc(S(C)(=O)=O)[c]c2[nH]1 + hydrogen atom, [H] | 484.3
- C-H: COC(=O)c1nc2[c]cc(S(C)(=O)=O)cc2[nH]1 + hydrogen atom, [H] | 482.4
- C-H: COC(=O)c1nc2c[c]c(S(C)(=O)=O)cc2[nH]1 + hydrogen atom, [H] | 479.9
- C-C: CO[C]=O + CS(=O)(=O)c1ccc2n[c][nH]c2c1 | 460.3
- N-H: COC(=O)C1=Nc2ccc(S(C)(=O)=O)cc2[N]1 + hydrogen atom, [H] | 450.0
- C-H: [CH2]S(=O)(=O)c1ccc2nc(C(=O)OC)[nH]c2c1 + hydrogen atom, [H] | 435.9
- C-O: methoxy radical, C[O] + CS(=O)(=O)c1ccc2nc([C]=O)[nH]c2c1 | 429.7
- C-H: [CH2]OC(=O)c1nc2ccc(S(C)(=O)=O)cc2[nH]1 + hydrogen atom, [H] | 417.1
- C-O: methyl radical, [CH3] + CS(=O)(=O)c1ccc2nc(C([O])=O)[nH]c2c1 | 381.6
- C-S: COC(=O)c1nc2cc[c]cc2[nH]1 + C[S](=O)=O | 350.3
- C-S: COC(=O)c1nc2ccc([S](=O)=O)cc2[nH]1 + methyl radical, [CH3] | 300.7

CN(CCO)C(=O)CBr:

- O-H: CN(CC[O])C(=O)CBr + hydrogen atom, [H] | 442.3
- C-O: [CH2]CN(C)C(=O)CBr + hydroxyl radical, [OH] | 403.8
- C-H: CN(CCO)C(=O)[CH]Br + hydrogen atom, [H] | 398.2
- C-H: CN([CH]CO)C(=O)CBr + hydrogen atom, [H] | 394.1
- C-H: [CH2]N(CCO)C(=O)CBr + hydrogen atom, [H] | 389.2
- C-H: CN(C[CH]O)C(=O)CBr + hydrogen atom, [H] | 386.0
- C-N: C[N]C(=O)CBr + [CH2]CO | 383.9
- C-N: C[N]CCO + O=[C]CBr | 375.8
- C-N: methyl radical, [CH3] + O=C(CBr)[N]CCO | 372.8
- C-C: CN([C]=O)CCO + [CH2]Br | 352.2
- C-C: [CH2]N(C)C(=O)CBr + [CH2]O | 338.3
- C-Br: [CH2]C(=O)N(C)CCO + bromine atom, [Br] | 272.1

O=[N+]([O-])COCOCBr:

- C-H: O=[N+]([O-])CO[CH]OCBr + hydrogen atom, [H] | 426.0
- C-H: O=[N+]([O-])COCO[CH]Br + hydrogen atom, [H] | 411.6
- C-H: O=[N+]([O-])[CH]OCOCBr + hydrogen atom, [H] | 398.9
- C-O: [O]C[N+](=O)[O-] + [CH2]OCBr | 379.6
- C-O: [CH2]OC[N+](=O)[O-] + [O]CBr | 377.3
- C-O: [O]COC[N+](=O)[O-] + [CH2]Br | 354.8
- C-O: [CH2][N+](=O)[O-] + [O]COCBr | 354.1
- C-Br: [CH2]OCOC[N+](=O)[O-] + bromine atom, [Br] | 289.2
- C-N: O=[N+][O-] + [CH2]OCOCBr | 245.2